# Isomers (calculated, isolated molecules, 298.15 K, machine-learned potential, ±0.4 kcal/mol)

## C9H12O

| isomer | relative enthalpy (kcal/mol) |
| --- | --- |
| C=CO[C@@H](C)/C=C\C#CC | 39.6 |
| C=CC[C@@H]1CCC=C1C=O | 0.0 |

## C6H13NO2

| isomer | relative enthalpy (kcal/mol) |
| --- | --- |
| CC(C)CNC(=O)CO | 3.8 |
| CCCNC(=O)COC | 15.7 |
| CC(C)CC(=O)NCO | 0.0 |
| CCN(C)C(=O)CCO | 10.4 |
| CN(C)C(=O)CCCO | 13.1 |
| CCN(C)C(=O)COC | 25.4 |